# Conformers, calculated (gas phase, atoms numbered as in the SMILES, hydrogens last, from a machine-learned potential, ±0.1 kcal/mol)

## Oc1cc(Cc2ccccc2)no1

conformer: shape | energy above the lowest (kcal/mol)
1: H14-O1-C2-C3 -180°; C3-C4-C5-C6 58°; C4-C5-C6-C7 66° | 0.00
2: H14-O1-C2-C3 -180°; C3-C4-C5-C6 63°; C4-C5-C6-C7 -106° | 0.06
3: H14-O1-C2-C3 -2°; C3-C4-C5-C6 58°; C4-C5-C6-C7 62° | 1.43
4: H14-O1-C2-C3 1°; C3-C4-C5-C6 -60°; C4-C5-C6-C7 127° | 1.45

## Oc1cc(O)on1

1: H8-O1-C2-C3 -180°; C3-C4-O5-H10 -179° | 0.00
2: H8-O1-C2-C3 180°; C3-C4-O5-H10 0° | 1.57
3: H8-O1-C2-C3 1°; C3-C4-O5-H10 180° | 3.66
4: H8-O1-C2-C3 0°; C3-C4-O5-H10 1° | 5.68

## Sc1cc(-c2ccc(Cl)cc2)on1

1: H14-S1-C2-C3 -180°; C3-C4-C5-C6 -179° | 0.00
2: H14-S1-C2-C3 -1°; C3-C4-C5-C6 -180° | 1.28